## Calculated tautomers (gas phase, 298.15 K, from a machine-learned potential, ±0.5 kcal/mol)

tautomer A: tautomer B, ΔH (A to B) (kcal/mol), ΔG (A to B) (kcal/mol), B at equilibrium (%)
NC1C=C(O)N(C(F)(F)F)C1: NC1CC(=O)N(C(F)(F)F)C1, -21.8, -21.7, >99
COCN=C(O)C(CO)CSC: COCNC(=O)C(CO)CSC, -12.6, -12.1, >99
COCNC(O)=C(CO)CSC: COCNC(=O)C(CO)CSC, -22.1, -21.4, >99